# Computed tautomeric equilibria (isolated molecules, 298.15 K, from a machine-learned potential, ±1.7 kJ/mol)

tautomer A	tautomer B	ΔH (A to B) (kJ/mol)	ΔG (A to B) (kJ/mol)	B at equilibrium (%)
Cc1ccc(C=O)nc1	C=C1C=CC(C=O)N=C1	132	134	<1
Cc1ccc(C=O)nc1	C=c1ccc(=CO)nc1	94	99	<1
Cc1ccc(Cc2ccccc2)nc1	CC1=CNC(=Cc2ccccc2)C=C1	74	76	<1
Cc1ccc(S)nc1	Cc1ccc(=S)[nH]c1	6	10	2